Bond lengths and angles of c1ccc2c(c1)ccc1ncccc12 (calculated, isolated molecules, atoms numbered as in the SMILES, hydrogens last)

| bond | length (Å) |
| --- | --- |
| C1:C2 | 1.403 |
| C2:C3 | 1.378 |
| C3:C4 | 1.409 |
| C4:C5 | 1.413 |
| C5:C6 | 1.409 |
| C5:C7 | 1.434 |
| C7:C8 | 1.354 |
| C8:C9 | 1.432 |
| C9:N10 | 1.356 |
| N10:C11 | 1.319 |
| C11:C12 | 1.403 |
| C12:C13 | 1.375 |
| C13:C14 | 1.407 |
| C6:C1 | 1.376 |
| C14:C9 | 1.412 |
| C14:C4 | 1.450 |
| C1-H15 | 1.081 |
| C2-H16 | 1.081 |
| C3-H17 | 1.080 |
| C6-H18 | 1.082 |
| C7-H19 | 1.082 |
| C8-H20 | 1.080 |
| C11-H21 | 1.083 |
| C12-H22 | 1.080 |
| C13-H23 | 1.080 |

| angle | value (degrees) |
| --- | --- |
| C2-C1-C6 | 119.6 |
| C1-C2-C3 | 120.4 |
| C2-C3-C4 | 121.1 |
| C3-C4-C5 | 118.4 |
| C3-C4-C14 | 122.7 |
| C5-C4-C14 | 118.9 |
| C4-C5-C6 | 119.6 |
| C4-C5-C7 | 119.8 |
| C6-C5-C7 | 120.5 |
| C5-C6-C1 | 120.9 |
| C5-C7-C8 | 121.3 |
| C7-C8-C9 | 120.6 |
| C8-C9-N10 | 116.8 |
| C8-C9-C14 | 119.9 |